Stick-man of single atoms of Cl and Na, Na12Cl6, calculated:

Start (Å):
Na 1.28 2.20 -0.08
Na -1.24 2.29 0.11
Cl -2.66 0.04 -0.02
Cl -1.29 -2.17 -0.06
Cl 1.37 -2.22 0.09
Cl 0.01 -5.08 0.04
Na -0.03 -7.67 -0.03
Na -0.13 -10.30 0.00
Cl -6.04 -0.32 0.09
Na -4.25 -1.82 -0.03
Na 3.68 -4.02 -0.11
Na 6.01 -3.44 -0.04
Na -4.26 -17.13 0.02
Na -3.12 -15.12 0.11
Na -1.71 -13.18 -0.05
Na 1.95 -13.23 0.08
Cl 3.04 -15.22 -0.06
Na 4.31 -17.26 0.02

Relaxed: Na12Cl6
Energy released: 357 kcal/mol, ±2%

Relaxed positions (Å):
Na (0.58, 1.34, -0.28); Na (-2.81, 1.27, 0.24); Cl (-0.88, -0.53, 1.03); Cl (-1.19, -4.13, -0.47); Cl (2.48, -0.42, -0.94); Cl (2.70, -4.23, 0.17); Na (0.69, -5.81, -0.18); Na (0.49, -9.73, 0.08); Cl (-4.65, -0.46, -0.03); Na (-2.84, -2.21, 0.24); Na (0.73, -2.30, -0.07); Na (4.12, -2.26, -0.56); Na (-2.37, -19.16, 0.08); Na (-1.32, -15.76, 0.12); Na (-2.15, -12.13, -0.03); Na (1.15, -13.15, 0.19); Cl (1.38, -15.71, 0.26); Na (0.82, -18.25, 0.22)

Heated to 2200 K, 1.5 ps at each temperature: Na6Cl6, Na3 and 3 Na